Reaction enthalpies from bond strengths (computed, isolated molecules, 298.15 K, bond dissociation enthalpies in kJ/mol, ±2 kJ/mol):

C=CCOC(=O)NCCl + hydrogen fluoride, F -> C=CCF + O=C(O)NCCl
Broken: C-O in C=CCOC(=O)NCCl 316.7, F-H in hydrogen fluoride, F 570.3
Formed: C-F in C=CCF 407.0, O-H in O=C(O)NCCl 466.3
ΔH = 887.0 - 873.3 = 13.7 kJ/mol